Enthalpies of isomers of C7H13Br (computed, gas phase, 298.15 K, ±0.016 eV)

| isomer | relative enthalpy (eV) |
| --- | --- |
| C[C@H]1CCC[C@@H](Br)C1 | 0.000 |
| CC[C@H]1CCC[C@H]1Br | 0.270 |
| CC[C@H]1CC[C@H](Br)C1 | 0.294 |
| C=C(C)[C@H](Br)CCC | 0.812 |
| CC(C)(C)C/C=C\Br | 0.877 |
| CC(C)C/C=C/CBr | 0.897 |
| CC(C)[C@H]1CC[C@@H]1Br | 0.979 |
| CC[C@H](Br)C1CCC1 | 1.057 |
| C=CCCCCCBr | 1.069 |
| C[C@H](Br)CC1CCC1 | 1.090 |
| CC[C@H](Br)CC1CC1 | 1.186 |